**Calculated conformers (gas phase, atoms numbered as in the SMILES, hydrogens last, ±0.004 eV)**

**C=C[C@@H](C[C@@H](C=C)[S@](C)=O)c1ccc(F)cc1**

| conformer | shape | ΔE (eV) |
| --- | --- | --- |
| 1 | C1-C2-C3-C4 -4°; C2-C3-C4-C5 -179°; C3-C4-C5-C6 66°; C4-C5-C6-C7 -127°; C4-C5-S8-C9 164° | 0.000 |
| 2 | C1-C2-C3-C4 -5°; C2-C3-C4-C5 -72°; C3-C4-C5-C6 152°; C4-C5-C6-C7 -126°; C4-C5-S8-C9 161° | 0.044 |
| 3 | C1-C2-C3-C4 115°; C2-C3-C4-C5 178°; C3-C4-C5-C6 65°; C4-C5-C6-C7 35°; C4-C5-S8-C9 171° | 0.065 |
| 4 | C1-C2-C3-C4 6°; C2-C3-C4-C5 72°; C3-C4-C5-C6 87°; C4-C5-C6-C7 52°; C4-C5-S8-C9 171° | 0.094 |

**C=C[C@@H](C[C@@H](C=C)[S@@](C)=O)c1ccc(F)cc1**

| conformer | shape | ΔE (eV) |
| --- | --- | --- |
| 1 | C1-C2-C3-C4 -1°; C2-C3-C4-C5 -177°; C3-C4-C5-C6 65°; C4-C5-C6-C7 -124°; C4-C5-S8-C9 179° | 0.000 |
| 2 | C1-C2-C3-C4 114°; C2-C3-C4-C5 -180°; C3-C4-C5-C6 64°; C4-C5-C6-C7 -120°; C4-C5-S8-C9 178° | 0.014 |
| 3 | C1-C2-C3-C4 114°; C2-C3-C4-C5 180°; C3-C4-C5-C6 80°; C4-C5-C6-C7 5°; C4-C5-S8-C9 -61° | 0.045 |
| 4 | C1-C2-C3-C4 115°; C2-C3-C4-C5 -59°; C3-C4-C5-C6 176°; C4-C5-C6-C7 -119°; C4-C5-S8-C9 -179° | 0.058 |

**C=C[C@H](C[C@@H](C=C)SC)SC**

| conformer | shape | ΔE (eV) |
| --- | --- | --- |
| 1 | C1-C2-C3-C4 -127°; C2-C3-C4-C5 174°; C3-C4-C5-C6 178°; C4-C5-C6-C7 11°; C4-C5-S8-C9 -61° | 0.000 |
| 2 | C1-C2-C3-C4 -121°; C2-C3-C4-C5 66°; C3-C4-C5-C6 64°; C4-C5-C6-C7 -128°; C4-C5-S8-C9 172° | 0.046 |
| 3 | C1-C2-C3-C4 -119°; C2-C3-C4-C5 65°; C3-C4-C5-C6 65°; C4-C5-C6-C7 -128°; C4-C5-S8-C9 172° | 0.058 |
| 4 | C1-C2-C3-C4 -113°; C2-C3-C4-C5 -71°; C3-C4-C5-C6 72°; C4-C5-C6-C7 -133°; C4-C5-S8-C9 171° | 0.113 |
| 5 | C1-C2-C3-C4 -117°; C2-C3-C4-C5 67°; C3-C4-C5-C6 68°; C4-C5-C6-C7 17°; C4-C5-S8-C9 -64° | 0.113 |

**C=C[C@@H](C[C@@H](C=C)SC)SC**

| conformer | shape | ΔE (eV) |
| --- | --- | --- |
| 1 | C1-C2-C3-C4 -18°; C2-C3-C4-C5 -66°; C3-C4-C5-C6 172°; C4-C5-C6-C7 -127°; C4-C5-S8-C9 170° | 0.000 |
| 2 | C1-C2-C3-C4 -136°; C2-C3-C4-C5 -174°; C3-C4-C5-C6 65°; C4-C5-C6-C7 -123°; C4-C5-S8-C9 171° | 0.008 |
| 3 | C1-C2-C3-C4 127°; C2-C3-C4-C5 -174°; C3-C4-C5-C6 64°; C4-C5-C6-C7 -117°; C4-C5-S8-C9 69° | 0.012 |
| 4 | C1-C2-C3-C4 -10°; C2-C3-C4-C5 -176°; C3-C4-C5-C6 69°; C4-C5-C6-C7 17°; C4-C5-S8-C9 -63° | 0.014 |
| 5 | C1-C2-C3-C4 -2°; C2-C3-C4-C5 -173°; C3-C4-C5-C6 58°; C4-C5-C6-C7 -126°; C4-C5-S8-C9 170° | 0.038 |